# Acidities of Cc1cc([N+](=O)[O-])n[nH]1 (computed, isolated molecules, 298.15 K, from a machine-learned potential, ±2 kJ/mol)

ion formed: atom | deprotonation enthalpy (kJ/mol)
- Cc1cc([N+](=O)[O-])n[n-]1: N | 1395.6